**Computed conformers (gas phase, atoms numbered as in the SMILES, hydrogens last, ±0.1 kcal/mol)**

**C=CCC1=C[C@H](c2ccncc2)C1**

conformer,shape,energy above the lowest (kcal/mol)
1,C1-C2-C3-C4 115°; C2-C3-C4-C5 119°; C5-C6-C7-C8 -43°,0.00
2,C1-C2-C3-C4 -115°; C2-C3-C4-C5 -116°; C5-C6-C7-C8 -35°,0.04
3,C1-C2-C3-C4 113°; C2-C3-C4-C5 122°; C5-C6-C7-C8 -25°,0.07
4,C1-C2-C3-C4 -11°; C2-C3-C4-C5 113°; C5-C6-C7-C8 157°,0.18

**C=CC[C@H]1C=C(C(=C)C)C1**

conformer,shape,energy above the lowest (kcal/mol)
1,C1-C2-C3-C4 116°; C2-C3-C4-C5 -172°; C5-C6-C7-C8 -180°,0.00
2,C1-C2-C3-C4 -115°; C2-C3-C4-C5 72°; C5-C6-C7-C8 -179°,0.06
3,C1-C2-C3-C4 -118°; C2-C3-C4-C5 -170°; C5-C6-C7-C8 -180°,0.25
4,C1-C2-C3-C4 118°; C2-C3-C4-C5 69°; C5-C6-C7-C8 -179°,0.26
5,C1-C2-C3-C4 -119°; C2-C3-C4-C5 -48°; C5-C6-C7-C8 179°,0.54

**C=CC[C@H]1C=C(C=C)C1**

conformer,shape,energy above the lowest (kcal/mol)
1,C1-C2-C3-C4 116°; C2-C3-C4-C5 -171°; C5-C6-C7-C8 -180°,0.00
2,C1-C2-C3-C4 -115°; C2-C3-C4-C5 72°; C5-C6-C7-C8 -179°,0.09
3,C1-C2-C3-C4 -117°; C2-C3-C4-C5 -171°; C5-C6-C7-C8 -179°,0.28
4,C1-C2-C3-C4 118°; C2-C3-C4-C5 69°; C5-C6-C7-C8 -180°,0.28
5,C1-C2-C3-C4 -1°; C2-C3-C4-C5 -172°; C5-C6-C7-C8 -179°,0.37

**C=CC[C@H]1C=C(CC)C1**

conformer,shape,energy above the lowest (kcal/mol)
1,C1-C2-C3-C4 116°; C2-C3-C4-C5 -171°; C5-C6-C7-C8 -121°,0.00
2,C1-C2-C3-C4 118°; C2-C3-C4-C5 70°; C5-C6-C7-C8 125°,0.19
3,C1-C2-C3-C4 -119°; C2-C3-C4-C5 -170°; C5-C6-C7-C8 -121°,0.23
4,C1-C2-C3-C4 0°; C2-C3-C4-C5 -171°; C5-C6-C7-C8 122°,0.28
5,C1-C2-C3-C4 0°; C2-C3-C4-C5 -172°; C5-C6-C7-C8 -121°,0.33

**C=CC[C@H]1C=C(CCl)C1**

conformer,shape,energy above the lowest (kcal/mol)
1,C1-C2-C3-C4 -115°; C2-C3-C4-C5 71°; C5-C6-C7-Cl8 119°,0.00
2,C1-C2-C3-C4 -115°; C2-C3-C4-C5 71°; C5-C6-C7-Cl8 -118°,0.11
3,C1-C2-C3-C4 -120°; C2-C3-C4-C5 -171°; C5-C6-C7-Cl8 119°,0.22
4,C1-C2-C3-C4 0°; C2-C3-C4-C5 -172°; C5-C6-C7-Cl8 119°,0.35
5,C1-C2-C3-C4 1°; C2-C3-C4-C5 -172°; C5-C6-C7-Cl8 -119°,0.39

**C=CC[C@H]1C=C(c2ccccc2)C1**

conformer,shape,energy above the lowest (kcal/mol)
1,C1-C2-C3-C4 116°; C2-C3-C4-C5 -172°; C5-C6-C7-C8 -180°,0.00
2,C1-C2-C3-C4 -118°; C2-C3-C4-C5 -170°; C5-C6-C7-C8 0°,0.28
3,C1-C2-C3-C4 -118°; C2-C3-C4-C5 -48°; C5-C6-C7-C8 -2°,0.50
4,C1-C2-C3-C4 6°; C2-C3-C4-C5 -51°; C5-C6-C7-C8 178°,3.24